Calculated positions (Å), molecules relaxed and distorted. Atoms in the order of the SMILES, hydrogens last

O=CCCOC(F)(F)F

Relaxed:
atom  x (Å)   y (Å)   z (Å)
O1    -0.318  2.838   -0.127
C2    0.085   2.312   0.882
C3    0.281   0.830   1.025
C4    -0.097  0.088   -0.232
O5    0.139   -1.304  0.043
C6    -0.130  -2.133  -0.972
F7    0.611   -1.874  -2.056
F8    0.127   -3.368  -0.580
F9    -1.408  -2.073  -1.360
H10   0.336   2.916   1.770
H11   1.324   0.642   1.288
H12   -0.314  0.482   1.873
H13   0.512   0.403   -1.075
H14   -1.146  0.240   -0.478

1030 meV higher:
atom  x (Å)   y (Å)   z (Å)
O1    -0.409  2.879   -0.174
C2    0.120   2.299   0.866
C3    0.219   0.829   1.048
C4    -0.135  0.094   -0.192
O5    0.181   -1.275  0.080
C6    -0.118  -2.194  -0.977
F7    0.556   -1.857  -2.130
F8    0.106   -3.356  -0.531
F9    -1.401  -2.069  -1.293
H10   0.346   2.939   1.719
H11   1.357   0.658   1.323
H12   -0.249  0.421   1.909
H13   0.537   0.385   -1.116
H14   -1.129  0.247   -0.450

C/C(Br)=C\N(C)C

195 meV higher:
atom  x (Å)   y (Å)   z (Å)
C1    0.805   1.962   0.898
C2    1.464   0.779   0.264
Br3   3.390   0.720   0.475
C4    0.847   -0.214  -0.365
N5    -0.542  -0.370  -0.447
C6    -1.209  -0.737  0.774
C7    -0.917  -1.189  -1.596
H8    0.834   1.907   2.008
H9    -0.270  1.985   0.537
H10   1.325   2.884   0.636
H11   1.450   -0.983  -0.760
H12   -2.307  -0.737  0.629
H13   -0.894  -1.766  1.093
H14   -0.906  -0.071  1.538
H15   -0.489  -0.807  -2.486
H16   -1.981  -1.162  -1.723
H17   -0.610  -2.244  -1.427

Relaxed:
atom  x (Å)   y (Å)   z (Å)
C1    0.799   1.962   0.894
C2    1.466   0.780   0.283
Br3   3.355   0.727   0.460
C4    0.867   -0.233  -0.349
N5    -0.539  -0.326  -0.465
C6    -1.187  -0.754  0.768
C7    -0.926  -1.172  -1.581
H8    0.804   1.898   1.984
H9    -0.231  2.010   0.545
H10   1.320   2.877   0.616
H11   1.464   -1.025  -0.793
H12   -2.267  -0.723  0.630
H13   -0.901  -1.775  1.055
H14   -0.924  -0.082  1.581
H15   -0.475  -0.800  -2.498
H16   -2.008  -1.145  -1.694
H17   -0.619  -2.219  -1.437